## Computed geometry (gas phase, Å, at the energy minimum)

22
C6H6F3N3O3S
C 0.1917 2.7472 -0.1961
F -1.2830 4.9414 0.7945
H 2.6448 -4.9081 0.1113
N -0.3043 1.4583 -0.5200
N -1.5348 -1.0694 -0.8773
O -0.6516 -3.0668 -0.6937
S 1.8982 -2.6964 -0.0301
O 1.6438 0.3810 -0.0070
O -0.0731 3.1136 1.1751
C 1.6693 -4.4858 -0.1149
H 1.2714 2.7310 -0.2732
C -1.2397 3.7352 1.3736
H 1.3599 -4.7886 -1.1099
H 0.9460 -4.8168 0.6234
H -1.2899 1.3263 -0.6743
C -0.2164 -0.9264 -0.5352
C 0.4675 0.3472 -0.3198
H -0.2372 3.4976 -0.8538
F -2.2813 3.0471 0.8748
C 0.3050 -2.1930 -0.4279
F -1.4251 3.8899 2.6683
N -1.8614 -2.2646 -0.9877
SMILES: CSc1onnc1C(=O)NCOC(F)(F)F